Bond dissociation enthalpies of CC(=O)OC(C#N)CC(C)(C)C, calculated (isolated molecules, 298.15 K, machine-learned potential, ±0.5 kcal/mol)

bond	radicals formed	bond dissociation enthalpy (kcal/mol)
C-C	methyl radical, [CH3] + CC(C)(C)CC(C#N)O[C]=O	96.0
C-O	acetyl radical, C[C]=O + CC(C)(C)CC([O])C#N	100.4
C-O	CC([O])=O + CC(C)(C)C[CH]C#N	75.8
C-C	CC(=O)O[CH]CC(C)(C)C + [C]#N	113.1
C-C	CC(=O)O[CH]C#N + [CH2]C(C)(C)C	81.4
C-C	[CH2]C(C#N)OC(C)=O + tert-butyl radical, C[C](C)C	87.9
C-C	C[C](C)CC(C#N)OC(C)=O + methyl radical, [CH3]	85.6
C-H	[CH2]C(=O)OC(C#N)CC(C)(C)C + hydrogen atom, [H]	98.7
C-H	CC(=O)O[C](C#N)CC(C)(C)C + hydrogen atom, [H]	90.6
C-H	CC(=O)OC(C#N)[CH]C(C)(C)C + hydrogen atom, [H]	100.0
C-H	[CH2]C(C)(C)CC(C#N)OC(C)=O + hydrogen atom, [H]	101.6